Computed isomers (isolated molecules, 298.15 K, machine-learned potential, ±0.2 kcal/mol):

**C4H4F3NO**

isomer             enthalpy above the lowest of these (kcal/mol)
N=C/C=C/OC(F)(F)F  0.0
N=C/C=C\OC(F)(F)F  0.3

**C8H14F2OS**

isomer                            enthalpy above the lowest of these (kcal/mol)
CC(C)(C)C(F)(F)[C@@H]1CS[C@H]1O   0.0
CC(C)(C)C(F)(F)[C@@H]1CS[C@@H]1O  0.6